## Geometry (calculated, gas phase, Å, at the energy minimum)

### C[Si](C)(C)[C@H]1C[C@@H](SCBr)[C@@](Cl)(C(=O)Oc2cnc[nH]2)O1, C12H18BrClN2O3SSi

Rotational constants (GHz): 0.217, 0.149, 0.106

39
C[Si](C)(C)[C@H]1C[C@@H](SCBr)[C@@](Cl)(C(=O)Oc2cnc[nH]2)O1 C12H18BrClN2O3SSi
H 2.5485 -2.1317 -2.7835
H 1.9372 2.1732 1.0099
Br 4.7856 2.4992 1.2467
C 0.3074 0.8580 1.5456
C 1.0525 1.2196 -0.7098
O -0.3252 1.3135 -0.6538
H -2.4105 0.6528 3.3440
H -2.9985 2.2626 2.9206
H -1.9425 -1.4715 1.1551
C 1.6997 -4.0866 -2.5107
H -3.6054 2.9546 -0.0517
S 2.8917 0.0047 1.1039
Si -2.5336 0.9269 0.8793
N 0.6742 -4.5325 -1.8283
C 1.5735 1.1778 0.7556
N 1.8633 -2.7408 -2.3726
H -4.0735 0.8726 2.8111
Cl 1.7533 2.6374 -1.5575
C 0.1304 -3.4302 -1.2091
H -3.5606 -1.2811 0.4875
H 2.3580 -4.6801 -3.1198
O 2.3693 -0.1288 -2.2612
C -2.5433 -0.8879 0.4559
H 0.1347 -0.2199 1.5670
H 5.1277 0.1786 0.4212
C 0.8596 -2.3277 -1.5416
H -4.6409 1.5423 -0.2543
H 4.0745 1.1084 -0.6819
C -3.6083 1.8914 -0.2950
H 0.3675 1.2300 2.5660
H -0.7004 2.6427 0.8956
H -2.1466 -1.0493 -0.5469
C 4.2740 0.8437 0.3509
H -0.7347 -3.4864 -0.5741
C 1.4530 -0.0409 -1.4908
O 0.6435 -1.0431 -1.1183
C -3.0471 1.2064 2.6521
H -3.2536 1.7800 -1.3199
C -0.7545 1.5616 0.7128

### CC(=O)c1cc(C(C)C)ccn1, C10H13NO

Rotational constants (GHz): 1.615, 0.599, 0.483

25
CC(=O)c1cc(C(C)C)ccn1 C10H13NO
H -2.6821 0.8006 2.0872
C -1.1649 -1.0501 -0.0997
C 1.7170 2.0733 -1.1791
H -0.6073 2.1302 1.8717
H 2.8630 -0.1347 0.0472
H 0.7489 -0.7791 -0.9874
H 3.6736 1.3288 0.6033
H -2.7528 -3.9159 -1.2532
C 0.2712 0.8037 0.4214
C -1.4160 -2.3184 -0.8669
H 1.4908 2.4514 0.9142
H 2.6572 0.4026 1.7143
C -0.7304 1.2259 1.2907
H 1.7944 1.2325 -1.8688
C 2.7582 0.7434 0.6848
C 1.5536 1.5803 0.2575
C -2.7215 -3.0229 -0.6377
C 0.0328 -0.3704 -0.2885
H -3.5497 -2.3587 -0.8792
N -2.1282 -0.6442 0.7364
C -1.8977 0.4799 1.4136
H 2.6244 2.6692 -1.2732
H 0.8696 2.6846 -1.4862
H -2.8282 -3.2758 0.4157
O -0.5760 -2.7360 -1.6378

### COc1c(Cl)c[nH]c1[C@H]([C@@H]1CCO[C@H](O)C1)P(C)C, C13H21ClNO3P

Rotational constants (GHz): 0.389, 0.213, 0.176

40
COc1c(Cl)c[nH]c1[C@H]([C@@H]1CCO[C@H](O)C1)P(C)C C13H21ClNO3P
H 3.7836 -0.0166 -1.4616
H -0.9473 -0.3697 -2.4892
H -0.0628 1.0746 -1.9673
C -1.4686 2.9641 0.9297
C 1.8590 -0.2452 -0.4880
Cl -0.4586 3.8707 3.3256
O 0.6659 0.5101 -4.3400
H 2.4046 1.0782 2.1712
H 1.8297 0.8110 -0.2101
C 1.0540 -0.2052 -3.2143
N -1.4358 1.8109 0.1962
H -0.1262 -1.1219 1.1665
P -2.2294 -1.2139 -0.0467
C -0.2173 1.4166 1.9971
C 0.0164 -0.0019 -2.1332
H 1.8436 2.3067 3.3316
C -1.8307 -2.9922 -0.2749
H 0.5084 -1.7852 -1.0665
H -1.1610 -3.3613 0.5045
H -1.9611 1.6472 -0.6435
H 1.1590 -1.2785 -3.4441
H -2.7585 -3.5630 -0.2403
O 0.5050 0.7594 2.9462
H 2.2832 0.6823 3.9034
H 1.3895 0.4702 -4.9705
H -3.8363 -1.7610 1.6804
C 2.7964 -0.4218 -1.6696
C 1.8377 1.2449 3.0886
C -0.7178 2.7468 2.0570
H 2.2367 -0.8073 0.3696
C -0.5270 -0.5449 0.3260
H 2.9052 -1.4880 -1.9093
C -0.6763 0.8532 0.8252
H -1.3756 -3.1604 -1.2496
H -2.0078 3.8361 0.6097
H -2.9984 -0.2489 2.0409
H -2.1856 -1.7957 2.3400
C 0.4516 -0.7112 -0.8524
C -2.8663 -1.2653 1.6720
O 2.3192 0.2759 -2.8101

### COc1c(Cl)c[nH]c1[C@H]([C@@H]1CCO[C@@H](O)C1)P(C)C, C13H21ClNO3P

Rotational constants (GHz): 0.413, 0.222, 0.186

40
COc1c(Cl)c[nH]c1[C@H]([C@@H]1CCO[C@@H](O)C1)P(C)C C13H21ClNO3P
H -0.8543 -2.6389 2.2509
C 0.5501 -0.4221 0.6815
C 2.7707 2.1557 -0.7137
C 0.6565 0.6448 3.3042
C -1.3225 -0.3470 -1.0590
H -0.8699 0.5221 -1.5413
H 1.3799 -1.0687 1.0003
H -2.1745 3.4829 0.7440
H -0.5976 -3.3714 -2.0657
C -0.2276 -1.1863 -0.4113
C 0.7497 2.1771 0.2964
H -0.7034 -2.0464 0.0695
H -0.7647 -1.9505 3.8652
C -1.3452 3.2101 0.0990
Cl 1.7674 4.6965 -0.3787
C 1.1601 0.8614 0.2143
C 0.6740 -1.7220 -1.5206
H -0.9473 4.1002 -0.3867
O -2.7877 -2.1512 -1.4728
H -2.0387 0.0056 -0.3166
N 2.3926 0.8805 -0.3984
H 3.7037 2.3805 -1.1959
C -0.1556 -2.4883 -2.5351
H 1.4426 -2.3836 -1.1106
H 2.9356 0.0596 -0.5881
H 0.7272 -2.2074 2.9411
C 1.7673 2.9849 -0.2853
P -0.5297 -0.2131 2.1984
C -0.3232 -1.9165 2.8692
H 1.6523 0.1991 3.2594
O -1.1837 -1.6736 -3.0912
O -0.3671 2.6085 0.9436
H -1.6863 2.5016 -0.6561
C -2.0559 -1.1381 -2.1243
H -2.7248 -0.4940 -2.6970
H 1.1716 -0.8903 -2.0266
H -3.2895 -2.6201 -2.1438
H 0.2853 0.5708 4.3266
H 0.4463 -2.8099 -3.3818
H 0.7163 1.6972 3.0369

### CN[C@]1(B(O)O)CC[C@H]1S(=O)(=O)[C@@H]1CC[C@@H]2S[C@@H]2C1, C11H20BNO4S2

Rotational constants (GHz): 0.802, 0.158, 0.153

39
CN[C@]1(B(O)O)CC[C@H]1S(=O)(=O)[C@@H]1CC[C@@H]2S[C@@H]2C1 C11H20BNO4S2
H 2.6628 0.8495 -0.7893
H 3.6649 -3.2022 0.8821
H -2.2970 1.5313 -1.0790
O -0.2499 -1.5022 1.6433
C 1.8791 -1.0144 -0.9652
H 1.3976 -1.5730 -3.0099
C -2.4661 2.8430 0.6299
H 3.8721 -0.9458 -2.7561
C -2.4044 0.5375 2.0843
H 1.9598 -2.9883 -2.0698
H -2.5593 3.7148 -0.0157
C 1.4208 -2.0472 -2.0290
H -4.5913 0.4236 1.7652
C -3.7847 1.1304 1.9117
H -0.8490 -2.1024 -2.0328
C 0.3715 -0.6982 -0.7678
H -0.7627 1.9939 -0.3628
C 0.0188 -2.0618 -1.3801
H 4.5908 -0.6082 -1.1771
H 2.4464 -0.1948 1.5364
H -0.0606 -2.8209 -0.6047
H 4.4181 0.6858 -2.3757
O 0.7207 0.7613 1.3388
S -4.2629 2.5958 2.8662
H -4.6533 2.5191 0.4400
O 2.9773 -0.9906 1.4056
H -2.4435 -0.4256 2.5871
C -3.8208 2.3855 1.1190
H -1.7800 1.1997 2.6818
C -1.7854 1.6972 -0.1305
H -2.3379 -0.4034 0.1472
S -0.1539 -0.2963 0.8683
B 2.6736 -1.6676 0.2695
H 0.1124 0.1404 -1.4154
O 3.1784 -2.9212 0.1028
C 3.9438 -0.2018 -1.9636
C -1.7941 0.3802 0.6809
N 2.5979 0.1422 -1.5140
H -1.8497 3.1348 1.4784

### CN[C@]1(B(O)O)CC[C@@H]1S(=O)(=O)[C@H]1CC[C@H]2S[C@H]2C1, C11H20BNO4S2

Rotational constants (GHz): 0.460, 0.248, 0.201

39
CN[C@]1(B(O)O)CC[C@@H]1S(=O)(=O)[C@H]1CC[C@H]2S[C@H]2C1 C11H20BNO4S2
H 2.1412 -3.4209 0.8138
C -0.8880 0.9849 -0.5451
H -2.8960 1.7224 -1.2399
C -1.9805 2.0618 -0.7645
H 0.6766 1.9931 3.2575
O 0.6051 3.9116 1.0642
B 0.6237 2.5915 0.7243
C 0.6977 -1.8343 0.2965
H 1.9004 -2.6730 -3.4106
H 1.0364 -0.8316 0.5518
O 1.7695 2.0672 0.2200
H -0.0494 0.9795 -1.2403
H 0.1668 -2.2119 1.1695
C 0.4823 -1.5652 -2.2100
H -1.5756 2.9011 -1.3269
H -0.1790 0.6790 4.0513
C 1.8942 -2.7348 0.0145
S 3.3859 -1.9950 -0.7304
H -0.8151 -2.7267 -0.9610
S -1.6091 -0.6445 -0.6617
O -2.3797 -0.6745 -1.8751
C -0.2539 -1.7869 -0.8938
H 2.6178 -4.2085 -1.4362
C 2.1949 -3.2146 -1.3602
H -1.0800 2.0861 3.4674
H -2.1116 3.3529 1.0837
C -2.0123 2.3178 0.7534
H 2.4846 2.7066 0.1877
H 0.6175 -3.6454 -2.7082
H -1.1425 0.0437 2.0312
C 1.3015 -2.8144 -2.5110
H -2.7836 1.7185 1.2364
O -2.2673 -0.9708 0.5801
N -0.3782 0.7070 1.9785
C -0.2443 1.4080 3.2469
H 1.1449 -0.7022 -2.1244
C -0.6279 1.6083 0.8693
H -0.2391 4.1966 1.4147
H -0.2283 -1.3823 -3.0137